# Bond dissociation enthalpies (calculated, isolated molecules, 298.15 K, some bonds left out, machine-learned potential, ±0.02 eV)

## ClCOCc1nnon1

bond: radicals formed, bond dissociation enthalpy (eV)
C-O: [O]CCl + [CH2]c1nnon1, 3.172
C-Cl: [Cl] (chlorine atom) + [CH2]OCc1nnon1, 3.614
C-O: [CH2]Cl + [O]Cc1nnon1, 3.775
C-H: ClCO[CH]c1nnon1 + [H] (hydrogen atom), 3.850
C-H: Cl[CH]OCc1nnon1 + [H] (hydrogen atom), 4.207
C-C: [CH2]OCCl + [c]1nnon1, 4.820

## ClCOc1nnn[nH]1

C-O: [CH2]Cl + [O]c1nnn[nH]1, 2.895
C-Cl: [Cl] (chlorine atom) + [CH2]Oc1nnn[nH]1, 3.584
C-H: Cl[CH]Oc1nnn[nH]1 + [H] (hydrogen atom), 4.301
N-H: ClCOC1=NN=N[N]1 + [H] (hydrogen atom), 4.469
C-O: [O]CCl + [c]1nnn[nH]1, 4.689

## ClCc1ncns1

C-Cl: [Cl] (chlorine atom) + [CH2]c1ncns1, 3.012
C-H: Cl[CH]c1ncns1 + [H] (hydrogen atom), 3.702
C-C: [CH2]Cl + [c]1ncns1, 4.358
C-H: ClCc1n[c]ns1 + [H] (hydrogen atom), 4.881

## ClCc1nnco1

C-Cl: [Cl] (chlorine atom) + [CH2]c1nnco1, 3.055
C-H: Cl[CH]c1nnco1 + [H] (hydrogen atom), 3.846
C-C: [CH2]Cl + [c]1nnco1, 4.762
C-H: ClCc1nn[c]o1 + [H] (hydrogen atom), 5.256

## ClCc1nnno1

C-Cl: [Cl] (chlorine atom) + [CH2]c1nnno1, 3.089
C-H: Cl[CH]c1nnno1 + [H] (hydrogen atom), 3.871

## Clc1c(CCCc2ccccc2)nnc2ccccc12

C-C: [CH2]Cc1nnc2ccccc2c1Cl + [CH2]c1ccccc1 (benzyl radical), 3.502
C-C: [CH2]c1nnc2ccccc2c1Cl + [CH2]Cc1ccccc1, 3.514
C-H: Clc1c(CC[CH]c2ccccc2)nnc2ccccc12 + [H] (hydrogen atom), 3.803
C-H: Clc1c([CH]CCc2ccccc2)nnc2ccccc12 + [H] (hydrogen atom), 3.889
C-Cl: [Cl] (chlorine atom) + [c]1c(CCCc2ccccc2)nnc2ccccc12, 4.153
C-H: Clc1c(C[CH]Cc2ccccc2)nnc2ccccc12 + [H] (hydrogen atom), 4.270
C-C: [CH2]CCc1nnc2ccccc2c1Cl + [c]1ccccc1 (phenyl radical), 4.564
C-C: Clc1[c]nnc2ccccc12 + [CH2]CCc1ccccc1, 4.645
C-H: Clc1c(CCCc2c[c]ccc2)nnc2ccccc12 + [H] (hydrogen atom), 4.885
C-H: Clc1c(CCCc2[c]cccc2)nnc2ccccc12 + [H] (hydrogen atom), 4.892
C-H: Clc1c(CCCc2ccccc2)nnc2cc[c]cc12 + [H] (hydrogen atom), 4.898
C-H: Clc1c(CCCc2cc[c]cc2)nnc2ccccc12 + [H] (hydrogen atom), 4.899
C-H: Clc1c(CCCc2ccccc2)nnc2c[c]ccc12 + [H] (hydrogen atom), 4.903
C-H: Clc1c(CCCc2ccccc2)nnc2ccc[c]c12 + [H] (hydrogen atom), 4.935
C-H: Clc1c(CCCc2ccccc2)nnc2[c]cccc12 + [H] (hydrogen atom), 5.005

## Clc1cc(Br)c(Cl)nn1

C-Br: Clc1[c]cc(Cl)nn1 + [Br] (bromine atom), 3.437
C-Cl: Clc1cc(Br)[c]nn1 + [Cl] (chlorine atom), 4.006
C-Cl: [Cl] (chlorine atom) + Clc1nn[c]cc1Br, 4.026
C-H: Clc1[c]c(Br)c(Cl)nn1 + [H] (hydrogen atom), 4.951

## Clc1cc2c([nH]1)CCS2

N-H: ClC1=CC2=C(CCS2)[N]1 + [H] (hydrogen atom), 3.406
C-H: Clc1cc2c([nH]1)[CH]CS2 + [H] (hydrogen atom), 3.511
C-H: Clc1cc2c([nH]1)C[CH]S2 + [H] (hydrogen atom), 3.910
C-Cl: [Cl] (chlorine atom) + [c]1cc2c([nH]1)CCS2, 4.377
C-H: Clc1[c]c2c([nH]1)CCS2 + [H] (hydrogen atom), 5.240